Calculated positions (Å), a relaxed molecule. Atoms in the order of the SMILES, hydrogens last

atom,x (Å),y (Å),z (Å)
C1,-2.589,-0.723,-1.309
S2,-1.401,-1.360,-0.113
C3,0.110,-1.022,-1.018
O4,0.401,0.356,-1.180
Si5,0.651,1.447,-0.006
O6,1.973,1.018,0.918
C7,1.970,0.372,2.079
F8,3.205,0.030,2.413
F9,1.468,1.113,3.069
F10,1.237,-0.752,2.026
H11,-2.556,-1.300,-2.230
H12,-2.396,0.326,-1.518
H13,-3.573,-0.820,-0.859
H14,0.040,-1.444,-2.017
H15,0.908,-1.521,-0.469
H16,1.043,2.675,-0.689
H17,-0.490,1.604,0.902

Bonds of each atom but hydrogen, with their lengths:
C1: S2 1.802, H11 1.087, H12 1.087, H13 1.086
S2: C1 1.802, C3 1.793
C3: S2 1.793, O4 1.418, H14 1.087, H15 1.090
O4: C3 1.418, Si5 1.622
Si5: O4 1.622, O6 1.669, H16 1.459, H17 1.467
O6: Si5 1.669, C7 1.329
C7: O6 1.329, F8 1.324, F9 1.335, F10 1.343
F8: C7 1.324
F9: C7 1.335
F10: C7 1.343

SMILES: CSCO[SiH2]OC(F)(F)F